## Molecules in contact, computed (gas phase, best geometry found, against the relaxed molecules far apart, ±0.1 kcal/mol)

pair: binding energy (kcal/mol); closest contact
- c1cc[nH]c1 (pyrrole) with ClC(Cl)Cl (chloroform): 6.3; N···H 2.53 Å
- C1CO1 (ethylene oxide) with O=c1cc[nH]c(=O)[nH]1 (uracil): 11.0; O···H 1.81 Å
- O=C1OC[C@@H]1Cl with c1cc[nH]c1 (pyrrole): 8.7; O···H 2.49 Å

15
c1cc[nH]c1 and ClC(Cl)Cl, binding energy 6.3 kcal/mol
C -0.3703 1.2305 1.1730
C 0.7190 1.5493 0.3150
C 1.5223 0.4366 0.2424
N 0.9589 -0.5353 1.0242
C -0.1936 -0.0654 1.5939
H -1.1856 1.8747 1.4500
H 0.8944 2.4838 -0.1876
H 2.4333 0.2570 -0.2985
H 1.3132 -1.4673 1.1254
H -0.7887 -0.6860 2.2387
Cl -2.4419 -1.7013 -0.9541
C -1.0195 -0.9401 -1.6585
Cl -1.4430 -0.0486 -3.1147
Cl 0.2173 -2.1489 -2.0105
H -0.6159 -0.2388 -0.9387

19
C1CO1 and O=c1cc[nH]c(=O)[nH]1, binding energy 11.0 kcal/mol
C 2.1603 -0.1086 -2.1905
C 2.8330 0.6134 -1.1179
O 2.2546 -0.6827 -0.8728
H 1.1642 0.2075 -2.4670
H 2.7450 -0.6281 -2.9360
H 3.9127 0.6241 -1.0753
H 2.3054 1.4315 -0.6480
O -3.8370 0.5195 1.8963
C -2.7443 0.1801 1.4932
C -2.0334 -1.0323 1.8613
C -0.8247 -1.2791 1.3248
N -0.2274 -0.4244 0.4379
C -0.8118 0.7466 0.0266
O -0.2834 1.5063 -0.7640
N -2.0462 0.9844 0.5851
H -2.4991 -1.7085 2.5566
H -0.2550 -2.1651 1.5602
H 0.6894 -0.6209 0.0328
H -2.5022 1.8364 0.2967

19
O=C1OC[C@@H]1Cl and c1cc[nH]c1, binding energy 8.7 kcal/mol
O -1.0661 1.6306 -1.8151
C -1.4798 0.7487 -1.1372
O -2.0859 -0.4060 -1.5337
C -2.3037 -0.8334 -0.1481
C -1.5610 0.4047 0.3485
Cl -2.4701 1.5485 1.3294
H -3.3636 -0.8591 0.0808
H -1.8126 -1.7826 0.0388
H -0.5947 0.2220 0.8106
C 1.6465 -1.2550 0.3268
C 1.9272 -0.3046 1.3464
C 1.8628 0.9429 0.7696
N 1.5661 0.7771 -0.5543
C 1.4200 -0.5533 -0.8348
H 1.6316 -2.3263 0.4269
H 2.1600 -0.5088 2.3765
H 2.0018 1.9224 1.1897
H 1.3435 1.5193 -1.1930
H 1.1779 -0.8873 -1.8279